**Enthalpies of homolysis (computed, gas phase, 298.15 K, machine-learned potential, ±0.5 kcal/mol)**

CC(=O)OCNS(=O)(=O)CN

bond	radicals formed	enthalpy of homolysis (kcal/mol)
C-S	CC(=O)OCN[S](=O)=O + [CH2]N	68.7
N-S	CC(=O)OC[NH] + NC[S](=O)=O	74.3
C-O	CC([O])=O + [CH2]NS(=O)(=O)CN	87.8
C-N	[CH2]S(=O)(=O)NCOC(C)=O + amino radical, [NH2]	88.8
C-H	CC(=O)OCNS(=O)(=O)[CH]N + hydrogen atom, [H]	90.2
C-N	[CH2]OC(C)=O + [NH]S(=O)(=O)CN	91.5
C-C	methyl radical, [CH3] + NCS(=O)(=O)NCO[C]=O	95.5
C-H	[CH2]C(=O)OCNS(=O)(=O)CN + hydrogen atom, [H]	98.7
C-O	acetyl radical, C[C]=O + NCS(=O)(=O)NC[O]	99.6
C-H	CC(=O)O[CH]NS(=O)(=O)CN + hydrogen atom, [H]	100.6
N-H	CC(=O)OCNS(=O)(=O)C[NH] + hydrogen atom, [H]	100.7
N-H	CC(=O)OC[N]S(=O)(=O)CN + hydrogen atom, [H]	105.0

CC(=O)OCNS(=O)(=O)CN(C)C

bond	radicals formed	enthalpy of homolysis (kcal/mol)
C-S	CC(=O)OCN[S](=O)=O + [CH2]N(C)C	65.8
N-S	CC(=O)OC[NH] + CN(C)C[S](=O)=O	68.1
C-N	[CH2]S(=O)(=O)NCOC(C)=O + C[N]C	80.7
C-N	C[N]CS(=O)(=O)NCOC(C)=O + methyl radical, [CH3]	81.7
C-O	CC([O])=O + [CH2]NS(=O)(=O)CN(C)C	87.5
C-H	CC(=O)OCNS(=O)(=O)[CH]N(C)C + hydrogen atom, [H]	88.8
C-N	[CH2]OC(C)=O + CN(C)CS([NH])(=O)=O	92.9
C-H	[CH2]N(C)CS(=O)(=O)NCOC(C)=O + hydrogen atom, [H]	93.5
C-C	methyl radical, [CH3] + CN(C)CS(=O)(=O)NCO[C]=O	95.3
C-H	[CH2]C(=O)OCNS(=O)(=O)CN(C)C + hydrogen atom, [H]	98.5
C-O	acetyl radical, C[C]=O + CN(C)CS(=O)(=O)NC[O]	99.0
C-H	CC(=O)O[CH]NS(=O)(=O)CN(C)C + hydrogen atom, [H]	99.8
N-H	CC(=O)OC[N]S(=O)(=O)CN(C)C + hydrogen atom, [H]	104.4